**Computed conformers (isolated molecules, atoms numbered as in the SMILES, hydrogens last, from a machine-learned potential, ±0.1 kcal/mol)**

**NCc1ccc(C=O)nn1**

| conformer | shape | energy above the lowest (kcal/mol) |
| --- | --- | --- |
| 1 | H11-N1-C2-C3 166°; N1-C2-C3-C4 -33°; C5-C6-C7-O8 0° | 0.00 |
| 2 | H11-N1-C2-C3 -53°; N1-C2-C3-C4 -136°; C5-C6-C7-O8 0° | 0.57 |
| 3 | H11-N1-C2-C3 -57°; N1-C2-C3-C4 -180°; C5-C6-C7-O8 0° | 0.69 |
| 4 | H11-N1-C2-C3 76°; N1-C2-C3-C4 27°; C5-C6-C7-O8 -178° | 5.53 |
| 5 | H11-N1-C2-C3 -61°; N1-C2-C3-C4 127°; C5-C6-C7-O8 179° | 6.11 |

**NCc1ccc(Cc2ccccc2)nn1**

| conformer | shape | energy above the lowest (kcal/mol) |
| --- | --- | --- |
| 1 | H16-N1-C2-C3 -171°; N1-C2-C3-C4 43°; C5-C6-C7-C8 70°; C6-C7-C8-C9 64° | 0.00 |
| 2 | H16-N1-C2-C3 -72°; N1-C2-C3-C4 -33°; C5-C6-C7-C8 78°; C6-C7-C8-C9 63° | 0.01 |
| 3 | H16-N1-C2-C3 -70°; N1-C2-C3-C4 -44°; C5-C6-C7-C8 61°; C6-C7-C8-C9 64° | 0.03 |
| 4 | H16-N1-C2-C3 -74°; N1-C2-C3-C4 -36°; C5-C6-C7-C8 -43°; C6-C7-C8-C9 -70° | 0.17 |
| 5 | H16-N1-C2-C3 58°; N1-C2-C3-C4 180°; C5-C6-C7-C8 63°; C6-C7-C8-C9 65° | 0.42 |